Electron affinities of radicals (calculated, isolated molecules, 298.15 K, ±2 kJ/mol):

radical	anion	electron affinity (kJ/mol)
COC(=O)[CH]NCc1ccccc1	COC(=O)[CH-]NCc1ccccc1	113.7
COC(=O)C[N]Cc1ccccc1	COC(=O)C[N-]Cc1ccccc1	135.3
COC(=O)[CH]NCNC(C)=O	COC(=O)[CH-]NCNC(C)=O	159.2
COC(=O)C[N]CNC(C)=O	COC(=O)C[N-]CNC(C)=O	165.5
[CH2]C(=O)NCNCC(=O)OC	[CH2-]C(=O)NCNCC(=O)OC	173.0
COC(=O)CNC[N]C(C)=O	COC(=O)CNC[N-]C(C)=O	285.7